Computed positions (Å), displacements from the relaxed shape (Å), forces (eV/Å, ±0.009) and work on the way back, half of force times distance (eV), distorted molecules. Atoms in the order of the SMILES, hydrogens last

# COc1ccc([C@@H](O)/C=C\N)cc1

Positions:
C1 -1.43 4.39 0.15
O2 -0.99 3.47 -0.74
C3 -0.62 2.15 -0.42
C4 -0.72 1.84 1.02
C5 -0.33 0.51 1.41
C6 0.00 -0.46 0.47
C7 0.33 -1.81 0.91
O8 -0.61 -2.68 0.68
C9 1.81 -2.25 0.47
C10 1.88 -3.08 -0.67
N11 0.84 -3.49 -1.59
C12 0.07 0.00 -0.81
C13 -0.46 1.10 -1.20
H14 -0.51 4.52 0.77
H15 -2.22 4.09 0.60
H16 -1.67 5.28 -0.50
H17 -0.79 2.48 1.80
H18 -0.15 0.49 2.50
H19 0.61 -1.75 2.01
H20 -1.52 -2.32 0.86
H21 2.69 -1.96 0.81
H22 2.81 -3.13 -0.99
H23 1.15 -4.39 -2.16
H24 0.00 -3.56 -1.21
H25 0.33 -0.87 -1.65
H26 -0.47 1.49 -2.35

Displacements:
C1 -0.07 0.01 0.06
O2 0.07 0.11 0.10
C3 0.09 0.00 -0.09
C4 -0.07 -0.02 -0.01
C5 -0.06 -0.06 -0.02
C6 -0.05 -0.05 -0.04
C7 -0.10 -0.01 -0.04
O8 0.01 0.05 0.06
C9 0.09 0.03 0.11
C10 0.00 -0.06 0.07
N11 -0.05 0.00 0.01
C12 0.08 0.09 0.05
C13 -0.07 -0.07 0.07
H14 0.00 -0.07 0.03
H15 0.01 -0.03 -0.10
H16 -0.08 0.02 0.00
H17 0.10 -0.12 0.03
H18 0.08 0.14 0.01
H19 0.07 0.03 -0.03
H20 -0.07 -0.02 0.05
H21 0.08 -0.02 -0.05
H22 -0.08 0.13 0.07
H23 0.01 -0.07 -0.05
H24 0.02 -0.02 -0.04
H25 0.08 -0.02 -0.06
H26 -0.03 0.07 -0.03

Forces:
C1 6.43 3.72 -2.42
O2 1.32 -4.55 -4.83
C3 -3.44 4.08 7.73
C4 2.14 -3.35 -3.91
C5 -0.32 2.41 0.80
C6 0.43 1.62 1.87
C7 6.90 2.37 3.57
O8 -4.09 -3.56 -1.20
C9 -7.14 -4.09 -5.96
C10 -4.54 2.63 2.92
N11 6.49 -1.67 -2.26
C12 1.61 -9.19 -2.26
C13 -0.54 6.52 -8.33
H14 -1.29 0.97 0.52
H15 -5.75 -2.03 3.90
H16 0.41 -0.74 1.15
H17 -0.53 2.30 1.76
H18 -0.43 -1.03 -0.79
H19 -1.18 0.28 -0.46
H20 1.34 -0.20 -0.15
H21 3.40 1.70 2.16
H22 4.31 -1.17 -1.98
H23 -1.07 2.64 1.78
H24 -4.00 -0.50 1.89
H25 -0.51 2.40 2.05
H26 0.05 -1.56 2.45

Work:
C1 0.28
O2 0.45
C3 0.50
C4 0.02
C5 0.07
C6 0.09
C7 0.43
O8 0.15
C9 0.71
C10 -0.02
N11 0.17
C12 0.41
C13 0.50
H14 0.03
H15 0.19
H16 0.02
H17 0.14
H18 0.09
H19 0.03
H20 0.05
H21 -0.07
H22 0.32
H23 0.14
H24 0.07
H25 0.11
H26 0.09

Sum of the work: 4.97 eV. Energy above the relaxed shape: 5.13 eV

# C[S@@](=O)CC[C@H](Br)Cc1ccccc1

Positions:
C1 -0.74 -4.25 -0.37
S2 -0.05 -2.83 -1.26
O3 -1.22 -1.96 -1.63
C4 0.75 -2.08 0.10
C5 1.45 -0.86 -0.32
C6 1.78 0.15 0.83
Br7 2.94 -0.74 2.15
C8 0.56 0.79 1.52
C9 -0.17 1.67 0.60
C10 -1.21 1.17 -0.22
C11 -1.89 2.00 -1.07
C12 -1.56 3.36 -1.16
C13 -0.57 3.84 -0.37
C14 0.13 3.01 0.50
H15 0.07 -4.89 -0.01
H16 -1.38 -3.86 0.44
H17 -1.36 -4.78 -1.06
H18 -0.06 -1.85 0.81
H19 1.44 -2.83 0.56
H20 2.41 -1.09 -0.83
H21 0.81 -0.27 -1.02
H22 2.43 0.94 0.45
H23 -0.02 -0.03 1.90
H24 0.91 1.30 2.38
H25 -1.49 0.12 -0.17
H26 -2.67 1.59 -1.70
H27 -2.07 4.04 -1.85
H28 -0.27 4.91 -0.44
H29 0.96 3.39 1.15

Displacements:
C1 0.00 0.00 0.00
S2 0.00 0.03 0.02
O3 -0.03 0.01 0.00
C4 0.00 0.01 -0.04
C5 -0.02 -0.04 -0.01
C6 -0.01 0.00 0.02
Br7 0.02 0.01 0.00
C8 -0.02 0.03 0.00
C9 0.02 0.00 0.01
C10 0.00 0.00 -0.01
C11 0.00 -0.02 0.01
C12 -0.01 -0.01 0.00
C13 -0.04 -0.03 -0.01
C14 -0.02 -0.01 -0.01
H15 0.01 -0.01 -0.01
H16 -0.03 0.00 -0.01
H17 0.00 0.02 0.01
H18 -0.01 0.03 -0.04
H19 -0.01 -0.02 -0.02
H20 0.02 0.00 0.00
H21 -0.02 0.02 0.00
H22 0.00 0.00 0.01
H23 0.04 0.00 -0.01
H24 -0.03 -0.03 0.01
H25 -0.01 -0.01 0.01
H26 0.01 -0.03 0.00
H27 0.02 0.02 -0.02
H28 -0.01 0.00 -0.03
H29 0.02 -0.02 0.02

Forces:
C1 0.34 0.57 0.69
S2 -1.09 -0.43 -1.14
O3 0.65 -0.41 0.33
C4 -0.11 -0.94 1.70
C5 1.05 2.53 -0.75
C6 -0.01 -0.20 -0.41
Br7 -0.17 0.02 0.02
C8 1.12 -1.38 -0.36
C9 -1.13 -0.06 -0.65
C10 0.32 -0.55 0.66
C11 -0.45 0.63 -0.83
C12 -1.12 -0.30 -0.82
C13 1.46 1.96 0.37
C14 1.32 0.56 1.06
H15 -0.32 0.26 -0.05
H16 0.40 -0.18 -0.23
H17 -0.30 -0.35 -0.50
H18 0.22 -0.16 -0.01
H19 -0.48 0.43 -0.22
H20 -0.69 0.04 0.25
H21 0.53 -0.59 0.42
H22 -0.16 -0.22 -0.10
H23 -0.70 -0.34 0.11
H24 0.37 0.75 0.71
H25 0.10 0.10 -0.01
H26 0.00 0.01 0.05
H27 0.15 -0.52 0.32
H28 -0.35 -1.08 0.15
H29 -0.96 -0.17 -0.78

Work:
C1 0.00
S2 0.02
O3 0.01
C4 0.04
C5 0.06
C6 0.00
Br7 0.00
C8 0.03
C9 0.01
C10 0.00
C11 0.01
C12 -0.01
C13 0.06
C14 0.02
H15 0.00
H16 0.00
H17 0.01
H18 0.00
H19 0.00
H20 0.01
H21 0.01
H22 0.00
H23 0.01
H24 0.01
H25 0.00
H26 0.00
H27 0.01
H28 0.00
H29 0.02

Sum of the work: 0.35 eV. Energy above the relaxed shape: 0.34 eV